Bonds broken and formed (computed, isolated molecules, 298.15 K, bond dissociation enthalpies in kJ/mol, machine-learned potential, ±1.9 kJ/mol):

N#Cc1cc(F)no1 + [H][H] (hydrogen) -> C#N (hydrogen cyanide) + Fc1ccon1
Broken: C-C in N#Cc1cc(F)no1 556.5, H-H in [H][H] (hydrogen) 435.4
Formed: C-H in C#N (hydrogen cyanide) 528.3, C-H in Fc1ccon1 497.6
ΔH = 991.9 - 1025.9 = -34.0 kJ/mol